## Geometry and vibrations of CP(C)C[Si](C)(C)[C@@](F)(OC#N)[C@H](F)C(F)(F)c1nnns1, C10H15F4N4OPSSi (calculated, gas phase, Å, at the energy minimum)

37
CP(C)C[Si](C)(C)[C@@](F)(OC#N)[C@H](F)C(F)(F)c1nnns1 C10H15F4N4OPSSi
H -0.5927 1.7071 -2.5343
H 1.3285 -3.5740 -2.2341
C -0.5822 1.9023 -1.4597
N -0.9417 -1.9400 2.2126
N 1.0895 4.5081 0.4416
C -0.9716 -0.7870 2.8267
C -1.7437 -1.4001 -2.3830
H -2.0612 -0.3592 -2.3537
F -1.8600 0.1822 0.8941
H 2.5671 2.4374 -1.3568
H -2.1046 -1.9080 -1.4869
C 0.8619 1.2703 1.2359
H 3.2288 0.9134 -0.7451
C 1.4137 3.5056 0.9293
P 0.0842 -1.5100 -2.5233
H -0.3757 2.9637 -1.3193
O 1.7757 2.3944 1.4740
H -0.8907 2.4580 1.6157
H -0.1291 -3.8324 -3.1927
C 2.4281 1.3569 -1.3372
C -0.3898 1.5885 2.0479
H -0.2495 -3.6778 -1.4256
F 1.5276 0.2505 1.8538
Si 0.7580 0.8700 -0.6872
H -2.1943 -1.8624 -3.2607
H 1.5356 -1.4006 -0.6051
N -0.2182 -2.5419 4.2339
F -2.4843 0.9702 2.8254
C 0.5492 -0.9747 -0.8157
H 2.5202 0.9865 -2.3599
N -0.5044 -2.9166 3.0465
C -1.4299 0.4706 2.1373
H -0.1469 -1.3937 -0.0869
C 0.2717 -3.3239 -2.3163
S -0.4616 -0.8981 4.4344
F -0.0337 1.8833 3.3436
H -1.5738 1.6815 -1.0692

Harmonic vibrations (cm^-1): 24, 26, 42, 46, 51, 57, 60, 104, 108, 112, 136, 141, 151, 170, 176, 181, 191, 199, 208, 211, 222, 233, 238, 258, 270, 283, 293, 304, 315, 342, 348, 375, 400, 476, 502, 513, 571, 602, 613, 626, 648, 661, 669, 689, 707, 725, 727, 732, 766, 772, 777, 804, 823, 835, 845, 875, 889, 922, 924, 938, 969, 1013, 1031, 1072, 1102, 1119, 1132, 1138, 1159, 1201, 1218, 1264, 1296, 1298, 1301, 1317, 1331, 1368, 1381, 1416, 1459, 1464, 1466, 1469, 1472, 1476, 1479, 1483, 1483, 2299, 3024, 3027, 3028, 3032, 3032, 3077, 3097, 3112, 3115, 3115, 3115, 3127, 3128, 3133, 3139
Zero-point energy: 159.9 kcal/mol
Entropy at 298.15 K (vibrations below 60 cm^-1 counted as 60): 719.8 J/(mol K)
Rotational constants (GHz): 0.268, 0.214, 0.149